Bond strengths of ON=C(CS)C1CC1 (computed, isolated molecules, 298.15 K, machine-learned potential, ±1.9 kJ/mol)

bond	radicals formed	bond dissociation enthalpy (kJ/mol)
N-O	[OH] + [N]=C(CS)C1CC1	260.5
C-C	ON=[C]C1CC1 + [CH2]S	373.5
C-S	[CH2]C(=NO)C1CC1 + [SH]	259.4
C-C	ON=[C]CS + [CH]1CC1	449.8
O-H	[O]N=C(CS)C1CC1 + [H]	354.9
C-H	ON=C([CH]S)C1CC1 + [H]	359.6
S-H	ON=C(C[S])C1CC1 + [H]	368.6
C-H	ON=C(CS)[C]1CC1 + [H]	406.6
C-H	ON=C(CS)C1[CH]C1 + [H]	456.9